## Vibrations of OCCC1=C[C@H]([C@@H]2CO2)C1, C8H12O2, calculated (isolated molecules, harmonic)

Vibrational wavenumbers, cm⁻¹: 61, 79, 114, 153, 204, 245, 297, 348, 408, 467, 530, 537, 575, 677, 747, 818, 860, 880, 895, 918, 953, 968, 989, 1013, 1038, 1077, 1096, 1102, 1127, 1170, 1179, 1180, 1206, 1220, 1230, 1241, 1285, 1323, 1353, 1356, 1402, 1427, 1444, 1475, 1478, 1516, 1529, 1689, 3004, 3035, 3052, 3062, 3095, 3104, 3108, 3117, 3131, 3192, 3213, 3725
Zero-point energy: 118.2 kcal/mol
Entropy at 298.15 K (vibrations below 60 cm^-1 counted as 60): 405.0 J/(mol K)
Rotational constants (GHz): 2.125, 1.083, 0.855